Calculated conformers (isolated molecules, atoms numbered as in the SMILES, hydrogens last, ±0.1 kcal/mol)

C#CC/C(O)=C\C(=O)CC#CC

conformer: shape | relative energy (kcal/mol)
1: C2-C3-C4-O5 1°; C3-C4-O5-H16 0°; C4-C6-C7-O8 -1°; C6-C7-C9-C10 -44° | 0.00
2: C2-C3-C4-O5 1°; C3-C4-O5-H16 -1°; C4-C6-C7-O8 -1°; C6-C7-C9-C10 -46° | 0.02
3: C2-C3-C4-O5 0°; C3-C4-O5-H16 0°; C4-C6-C7-O8 0°; C6-C7-C9-C10 45° | 0.02
4: C2-C3-C4-O5 3°; C3-C4-O5-H16 -1°; C4-C6-C7-O8 -1°; C6-C7-C9-C10 179° | 0.96

C#CC/C(O)=C\C(=O)CC#N

1: C2-C3-C4-O5 2°; C3-C4-O5-H15 -1°; C4-C6-C7-O8 -2°; C6-C7-C9-C10 -35° | 0.00
2: C2-C3-C4-O5 2°; C3-C4-O5-H15 -1°; C4-C6-C7-O8 -1°; C6-C7-C9-C10 178° | 0.71
3: C2-C3-C4-O5 -69°; C3-C4-O5-H15 178°; C4-C6-C7-O8 1°; C6-C7-C9-C10 16° | 2.88

18
C#CC/C(O)=C\C(=O)CC#N conformer 1, 0.00 kcal/mol
C 1.8376 3.3984 1.5443
C 1.5800 2.2580 1.2499
C 1.1961 0.9121 0.8347
C -0.0158 0.9213 -0.0718
O -0.5323 2.1090 -0.4003
C -0.6041 -0.1905 -0.5666
C -0.1220 -1.5271 -0.2836
O 0.8592 -1.7952 0.3909
C -0.8797 -2.6932 -0.9326
C -2.3198 -2.4908 -1.0478
N -3.4582 -2.3094 -1.1337
H 2.0950 4.3892 1.8280
H 2.0204 0.4199 0.3194
H 0.9882 0.2843 1.7001
H -0.0261 2.8068 0.0407
H -1.4793 -0.0654 -1.1873
H -0.6713 -3.5878 -0.3513
H -0.4680 -2.8398 -1.9329

18
C#CC/C(O)=C\C(=O)CC#N conformer 2, 0.71 kcal/mol
C 0.6865 -3.3876 2.3804
C 0.4527 -2.2867 1.9477
C 0.1738 -0.9925 1.3326
C 0.1907 -1.0679 -0.1790
O 0.4123 -2.2632 -0.7375
C -0.0047 -0.0092 -0.9933
C -0.2602 1.3358 -0.5039
O -0.3363 1.6527 0.6682
C -0.4297 2.3754 -1.6141
C -0.7364 3.7065 -1.1064
N -0.9814 4.7710 -0.7310
H 0.8888 -4.3401 2.8051
H -0.7944 -0.6136 1.6588
H 0.8954 -0.2453 1.6600
H 0.5450 -2.9189 -0.0376
H 0.0317 -0.1813 -2.0597
H -1.2227 2.0510 -2.2888
H 0.4890 2.4139 -2.2014

18
C#CC/C(O)=C\C(=O)CC#N conformer 3, 2.88 kcal/mol
C 1.8545 2.7394 1.9204
C 1.2259 1.7128 1.9214
C 0.4663 0.4628 1.9086
C -0.6209 0.5068 0.8777
O -1.5810 1.3780 1.2280
C -0.6871 -0.2092 -0.2656
C 0.3113 -1.1705 -0.7184
O 1.3318 -1.4802 -0.1345
C 0.0387 -1.8961 -2.0475
C -0.9927 -1.3094 -2.8951
N -1.8202 -0.8230 -3.5393
H 2.4109 3.6432 1.9251
H 1.1265 -0.3730 1.6994
H -0.0062 0.3151 2.8812
H -2.2505 1.4213 0.5376
H -1.5446 -0.0551 -0.9084
H -0.2439 -2.9203 -1.8016
H 0.9812 -1.9425 -2.5889

C#CC/C(O)=C/C(=O)CC(F)(F)F

1: C2-C3-C4-O5 -178°; C3-C4-O5-H17 -180°; C4-C6-C7-O8 1°; C6-C7-C9-C10 77°; C7-C9-C10-F11 57°; hydrogen bond O5-H···O8 1.66 Å | 0.00
2: C2-C3-C4-O5 -180°; C3-C4-O5-H17 180°; C4-C6-C7-O8 0°; C6-C7-C9-C10 -171°; C7-C9-C10-F11 59°; hydrogen bond O5-H···O8 1.67 Å | 0.67
3: C2-C3-C4-O5 69°; C3-C4-O5-H17 -180°; C4-C6-C7-O8 -1°; C6-C7-C9-C10 -70°; C7-C9-C10-F11 -54°; hydrogen bond O5-H···O8 1.66 Å | 1.66
4: C2-C3-C4-O5 -66°; C3-C4-O5-H17 180°; C4-C6-C7-O8 -1°; C6-C7-C9-C10 -71°; C7-C9-C10-F11 67°; hydrogen bond O5-H···O8 1.66 Å | 1.81
5: C2-C3-C4-O5 -68°; C3-C4-O5-H17 180°; C4-C6-C7-O8 0°; C6-C7-C9-C10 176°; C7-C9-C10-F11 62°; hydrogen bond O5-H···O8 1.68 Å | 2.58

C#CC/C(O)=C/C(=O)CC(N)=O

1: C2-C3-C4-O5 179°; C3-C4-O5-H16 -180°; C4-C6-C7-O8 -1°; C6-C7-C9-C10 121°; C7-C9-C10-N11 49°; hydrogen bond O5-H···O8 1.64 Å; hydrogen bond N11-H···O8 2.08 Å | 0.00
2: C2-C3-C4-O5 -179°; C3-C4-O5-H16 -180°; C4-C6-C7-O8 1°; C6-C7-C9-C10 -128°; C7-C9-C10-N11 -46°; hydrogen bond O5-H···O8 1.65 Å; hydrogen bond N11-H···O8 2.04 Å | 0.00
3: C2-C3-C4-O5 72°; C3-C4-O5-H16 -179°; C4-C6-C7-O8 2°; C6-C7-C9-C10 -125°; C7-C9-C10-N11 -46°; hydrogen bond O5-H···O8 1.65 Å; hydrogen bond N11-H···O8 2.06 Å | 1.72
4: C2-C3-C4-O5 67°; C3-C4-O5-H16 -179°; C4-C6-C7-O8 0°; C6-C7-C9-C10 123°; C7-C9-C10-N11 50°; hydrogen bond O5-H···O8 1.65 Å; hydrogen bond N11-H···O8 2.08 Å | 1.76